Tautomeric equilibria (calculated, gas phase, 298.15 K, machine-learned potential, ±0.7 kcal/mol)

tautomer A: tautomer B | ΔH (A to B) (kcal/mol) | ΔG (A to B) (kcal/mol) | B at equilibrium (%)
- CCC1=C(C(=O)OC)CC(=N)O1: CCc1oc(N)cc1C(=O)OC | -1.6 | -1.9 | 96
- CCC1=C(S(C)(=O)=O)CC(=NC(C)=O)O1: CCc1oc(NC(C)=O)cc1S(C)(=O)=O | -9.2 | -9.5 | >99
- C=C(O)Nc1cc(S(C)(=O)=O)c(CC)o1: CCc1oc(NC(C)=O)cc1S(C)(=O)=O | -24.4 | -24.9 | >99
- CCc1oc(N=C(C)O)cc1S(C)(=O)=O: CCc1oc(NC(C)=O)cc1S(C)(=O)=O | -7.2 | -8.1 | >99
- C=C(O)N=C1CC(S(C)(=O)=O)=C(CC)O1: CCc1oc(NC(C)=O)cc1S(C)(=O)=O | -26.6 | -27.6 | >99
- CN(C)C1C=C(C(F)(F)F)OC1=O: CN(C)c1cc(C(F)(F)F)oc1O | 6.9 | 6.6 | <1
- CN(C)C1C=C(C(F)(F)F)OC1=S: CN(C)c1cc(C(F)(F)F)oc1S | -7.2 | -8.0 | >99